Isomers, calculated (gas phase, 298.15 K)

**C12H15NO (±3 kJ/mol)**

| isomer | relative enthalpy (kJ/mol) |
| --- | --- |
| O/N=C(\CCc1ccccc1)C1CC1 | 46.8 |
| Cc1ccc(/C(CC2CC2)=N/O)cc1 | 41.5 |
| C=CC/C(CCc1ccccc1)=N/O | 20.4 |
| C=CC/C(Cc1ccc(C)cc1)=N\O | 14.3 |
| C=C(C)C/C(Cc1ccccc1)=N\O | 7.3 |
| C=C(C)C/C(=N\O)c1ccc(C)cc1 | 0.0 |

**C8H11NO2 (±2 kJ/mol)**

| isomer | relative enthalpy (kJ/mol) |
| --- | --- |
| C#C[C@@H]1C[C@@H](N(C)C)C(=O)O1 | 32.1 |
| C#CCCOC(=N)CC(C)=O | 20.3 |
| c1noc2c1CCCOCC2 | 0.0 |

**C6H8F2N4O4 (±3 kJ/mol)**

| isomer | relative enthalpy (kJ/mol) |
| --- | --- |
| O/N=C(\NO)c1coc(N[C@@H](O)C(F)F)n1 | 130.1 |
| CC(=O)Oc1nc(N(CO)NC(F)F)no1 | 0.0 |

**C12H17N3O2S (±3 kJ/mol)**

| isomer | relative enthalpy (kJ/mol) |
| --- | --- |
| COc1cccc(S[C@@]2(/C=N/O)CCNCN2)c1 | 205.8 |
| N[C@@]1(CO)CCS[C@H]1/N=C/c1ccccc1NO | 131.2 |
| O=S(=O)([C@@H]1CCCNC1)[C@H]1CCc2cnncc21 | 100.0 |
| COC1(SCn2nc(O)cc2C#N)CCCCC1 | 65.6 |
| Oc1cnc2c(n1)CCC[C@@H](S[C@@H]1COCN1)C2 | 0.0 |

**C7H11NO (±0.8 kJ/mol)**

| isomer | relative enthalpy (kJ/mol) |
| --- | --- |
| C[C@@H]1CCC[C@H](C#N)O1 | 4.0 |
| C[C@@H]1CCC[C@@H](C#N)O1 | 0.0 |

**C11H16OSi (±1 kJ/mol)**

| isomer | relative enthalpy (kJ/mol) |
| --- | --- |
| C[Si](C)(C)[C@@H]1O[C@@H]1c1ccccc1 | 5.8 |
| C[Si](C)(C)[C@@H]1O[C@H]1c1ccccc1 | 0.0 |

**C9H8N2O2 (±2 kJ/mol)**

| isomer | relative enthalpy (kJ/mol) |
| --- | --- |
| C#CCNc1cccc([N+](=O)[O-])c1 | 468.5 |
| C#Cc1cccc(NC[N+](=O)[O-])c1 | 444.0 |
| N#Cc1cccc(NC(=O)CO)c1 | 16.8 |
| N#CCNc1cccc(C(=O)O)c1 | 9.7 |
| N#Cc1cccc(NCC(=O)O)c1 | 0.0 |

**C10H14O3 (±1 kJ/mol)**

| isomer | relative enthalpy (kJ/mol) |
| --- | --- |
| C=C[C@@H](O/C=C\C(=C)C)OC(C)=O | 5.8 |
| C=C[C@@H](O/C=C/C(=C)C)OC(C)=O | 0.0 |